Enthalpies of homolysis (computed, isolated molecules, 298.15 K, machine-learned potential, ±0.03 eV):

**CCCc1nn[nH]n1**

| bond | radicals formed | enthalpy of homolysis (eV) |
| --- | --- | --- |
| C-C | [CH2]CC + [c]1nn[nH]n1 | 4.985 |
| N-H | CCCC1=N[N]N=N1 + hydrogen atom, [H] | 4.730 |
| C-H | [CH2]CCc1nn[nH]n1 + hydrogen atom, [H] | 4.405 |
| C-H | C[CH]Cc1nn[nH]n1 + hydrogen atom, [H] | 4.317 |
| C-H | CC[CH]c1nn[nH]n1 + hydrogen atom, [H] | 3.964 |
| C-C | methyl radical, [CH3] + [CH2]Cc1nn[nH]n1 | 3.927 |
| C-C | ethyl radical, [CH2]C + [CH2]c1nn[nH]n1 | 3.519 |

**CCCn1ncnn1**

| bond | radicals formed | enthalpy of homolysis (eV) |
| --- | --- | --- |
| C-H | CCCn1n[c]nn1 + hydrogen atom, [H] | 5.249 |
| C-N | [CH2]CC + C1=N[N]N=N1 | 4.504 |
| C-H | [CH2]CCn1ncnn1 + hydrogen atom, [H] | 4.418 |
| C-H | C[CH]Cn1ncnn1 + hydrogen atom, [H] | 4.342 |
| C-H | CC[CH]n1ncnn1 + hydrogen atom, [H] | 4.098 |
| C-C | methyl radical, [CH3] + [CH2]Cn1ncnn1 | 3.987 |
| C-C | ethyl radical, [CH2]C + [CH2]n1ncnn1 | 3.726 |

**CCN(C(=O)C(SC)SC1CCCO1)c1nc[nH]n1**

| bond | radicals formed | enthalpy of homolysis (eV) |
| --- | --- | --- |
| C-H | CCN(C(=O)C(SC)SC1CCCO1)c1n[c][nH]n1 + hydrogen atom, [H] | 5.145 |
| C-N | CC[N]C(=O)C(SC)SC1CCCO1 + [c]1nc[nH]n1 | 4.908 |
| C-H | [CH2]CN(C(=O)C(SC)SC1CCCO1)c1nc[nH]n1 + hydrogen atom, [H] | 4.452 |
| C-H | C[CH]N(C(=O)C(SC)SC1CCCO1)c1nc[nH]n1 + hydrogen atom, [H] | 4.260 |
| C-H | CCN(C(=O)C(SC)SC1C[CH]CO1)c1nc[nH]n1 + hydrogen atom, [H] | 4.247 |
| C-H | CCN(C(=O)C(SC)SC1[CH]CCO1)c1nc[nH]n1 + hydrogen atom, [H] | 4.217 |
| N-H | CCN(C(=O)C(SC)SC1CCCO1)C1=N[N]C=N1 + hydrogen atom, [H] | 4.190 |
| C-H | [CH2]SC(SC1CCCO1)C(=O)N(CC)c1nc[nH]n1 + hydrogen atom, [H] | 4.114 |
| C-H | CCN(C(=O)C(SC)SC1CC[CH]O1)c1nc[nH]n1 + hydrogen atom, [H] | 4.107 |
| C-H | CCN(C(=O)C(SC)S[C]1CCCO1)c1nc[nH]n1 + hydrogen atom, [H] | 3.986 |
| C-C | methyl radical, [CH3] + [CH2]N(C(=O)C(SC)SC1CCCO1)c1nc[nH]n1 | 3.733 |
| C-H | CCN(C(=O)[C](SC)SC1CCCO1)c1nc[nH]n1 + hydrogen atom, [H] | 3.727 |
| C-N | ethyl radical, [CH2]C + CSC(SC1CCCO1)C(=O)[N]c1nc[nH]n1 | 3.705 |
| C-N | CC[N]c1nc[nH]n1 + CSC([C]=O)SC1CCCO1 | 3.691 |
| C-C | CCN([C]=O)c1nc[nH]n1 + CS[CH]SC1CCCO1 | 3.311 |
| C-S | CCN(C(=O)C([S])SC1CCCO1)c1nc[nH]n1 + methyl radical, [CH3] | 3.217 |
| C-S | CCN(C(=O)C([S])SC)c1nc[nH]n1 + [CH]1CCCO1 | 3.153 |
| C-S | CCN(C(=O)[CH]SC)c1nc[nH]n1 + [S]C1CCCO1 | 2.672 |
| C-S | CCN(C(=O)[CH]SC1CCCO1)c1nc[nH]n1 + C[S] | 2.632 |

**CCN(C(=O)COC(F)(F)F)C1CC(F)N1P(C)C**

| bond | radicals formed | enthalpy of homolysis (eV) |
| --- | --- | --- |
| C-F | CCN(C(=O)CO[C](F)F)C1CC(F)N1P(C)C + fluorine atom, [F] | 5.548 |
| C-F | CCN(C(=O)COC(F)(F)F)C1C[CH]N1P(C)C + fluorine atom, [F] | 5.014 |
| C-H | CCN(C(=O)COC(F)(F)F)C1[CH]C(F)N1P(C)C + hydrogen atom, [H] | 4.504 |
| C-O | CCN(C(=O)C[O])C1CC(F)N1P(C)C + F[C](F)F | 4.467 |
| C-H | [CH2]CN(C(=O)COC(F)(F)F)C1CC(F)N1P(C)C + hydrogen atom, [H] | 4.434 |
| C-H | CCN(C(=O)COC(F)(F)F)C1C[C](F)N1P(C)C + hydrogen atom, [H] | 4.276 |
| C-H | [CH2]P(C)N1C(F)CC1N(CC)C(=O)COC(F)(F)F + hydrogen atom, [H] | 4.219 |
| C-H | C[CH]N(C(=O)COC(F)(F)F)C1CC(F)N1P(C)C + hydrogen atom, [H] | 4.163 |
| C-H | CCN(C(=O)[CH]OC(F)(F)F)C1CC(F)N1P(C)C + hydrogen atom, [H] | 4.111 |
| C-H | CCN([C]1CC(F)N1P(C)C)C(=O)COC(F)(F)F + hydrogen atom, [H] | 4.063 |
| C-N | CC[N]C1CC(F)N1P(C)C + O=[C]COC(F)(F)F | 4.038 |
| C-N | CC[N]C(=O)COC(F)(F)F + CP(C)N1[CH]CC1F | 4.010 |
| C-O | [CH2]C(=O)N(CC)C1CC(F)N1P(C)C + [O]C(F)(F)F | 3.990 |
| C-N | ethyl radical, [CH2]C + CP(C)N1C(F)CC1[N]C(=O)COC(F)(F)F | 3.945 |
| C-C | methyl radical, [CH3] + [CH2]N(C(=O)COC(F)(F)F)C1CC(F)N1P(C)C | 3.670 |
| C-C | CCN([C]=O)C1CC(F)N1P(C)C + [CH2]OC(F)(F)F | 3.547 |
| N-P | CCN(C(=O)COC(F)(F)F)C1CC(F)[N]1 + C[P]C | 3.545 |
| C-P | CCN(C(=O)COC(F)(F)F)C1CC(F)N1[P]C + methyl radical, [CH3] | 3.125 |

**CCN(C(=O)OC)C1(SC)CC(C#N)CCN1C**

| bond | radicals formed | enthalpy of homolysis (eV) |
| --- | --- | --- |
| C-C | CCN(C(=O)OC)C1(SC)C[CH]CCN1C + [C]#N | 5.187 |
| C-H | [CH2]CN(C(=O)OC)C1(SC)CC(C#N)CCN1C + hydrogen atom, [H] | 4.412 |
| C-H | CCN(C(=O)OC)C1(SC)CC(C#N)[CH]CN1C + hydrogen atom, [H] | 4.361 |
| C-H | [CH2]OC(=O)N(CC)C1(SC)CC(C#N)CCN1C + hydrogen atom, [H] | 4.304 |
| C-H | CCN(C(=O)OC)C1(SC)[CH]C(C#N)CCN1C + hydrogen atom, [H] | 4.292 |
| C-H | C[CH]N(C(=O)OC)C1(SC)CC(C#N)CCN1C + hydrogen atom, [H] | 4.220 |
| C-H | [CH2]SC1(N(CC)C(=O)OC)CC(C#N)CCN1C + hydrogen atom, [H] | 4.101 |
| C-O | CCN([C]=O)C1(SC)CC(C#N)CCN1C + methoxy radical, C[O] | 4.049 |
| C-H | CCN(C(=O)OC)C1(SC)CC(C#N)C[CH]N1C + hydrogen atom, [H] | 4.024 |
| C-H | [CH2]N1CCC(C#N)CC1(SC)N(CC)C(=O)OC + hydrogen atom, [H] | 3.995 |
| C-H | CCN(C(=O)OC)C1(SC)C[C](C#N)CCN1C + hydrogen atom, [H] | 3.878 |
| C-N | CC[N]C1(SC)CC(C#N)CCN1C + CO[C]=O | 3.854 |
| C-C | methyl radical, [CH3] + [CH2]N(C(=O)OC)C1(SC)CC(C#N)CCN1C | 3.665 |
| C-N | ethyl radical, [CH2]C + COC(=O)[N]C1(SC)CC(C#N)CCN1C | 3.629 |
| C-N | CCN(C(=O)OC)C1(SC)CC(C#N)CC[N]1 + methyl radical, [CH3] | 3.320 |
| C-N | CC[N]C(=O)OC + CS[C]1CC(C#N)CCN1C | 3.195 |
| C-O | CCN(C([O])=O)C1(SC)CC(C#N)CCN1C + methyl radical, [CH3] | 3.173 |
| C-S | CCN(C(=O)OC)C1([S])CC(C#N)CCN1C + methyl radical, [CH3] | 3.012 |
| C-S | CCN([C]1CC(C#N)CCN1C)C(=O)OC + C[S] | 2.474 |

**CCN(C)C(CCl)c1sc(F)c(C(=O)OC)c1CS(C)(=O)=O**

| bond | radicals formed | enthalpy of homolysis (eV) |
| --- | --- | --- |
| C-F | CCN(C)C(CCl)c1s[c]c(C(=O)OC)c1CS(C)(=O)=O + fluorine atom, [F] | 5.313 |
| C-C | CCN(C)C(CCl)c1[c]c(C(=O)OC)c(F)s1 + [CH2]S(C)(=O)=O | 4.884 |
| C-C | CCN(C)C(CCl)c1sc(F)[c]c1CS(C)(=O)=O + CO[C]=O | 4.883 |
| C-H | [CH2]S(=O)(=O)Cc1c(C(CCl)N(C)CC)sc(F)c1C(=O)OC + hydrogen atom, [H] | 4.531 |
| C-H | [CH2]CN(C)C(CCl)c1sc(F)c(C(=O)OC)c1CS(C)(=O)=O + hydrogen atom, [H] | 4.392 |
| C-O | CCN(C)C(CCl)c1sc(F)c([C]=O)c1CS(C)(=O)=O + methoxy radical, C[O] | 4.332 |
| C-H | [CH2]OC(=O)c1c(F)sc(C(CCl)N(C)CC)c1CS(C)(=O)=O + hydrogen atom, [H] | 4.314 |
| C-C | CCN(C)[CH]CCl + COC(=O)c1c(CS(C)(=O)=O)[c]sc1F | 4.252 |
| C-H | CCN(C)C([CH]Cl)c1sc(F)c(C(=O)OC)c1CS(C)(=O)=O + hydrogen atom, [H] | 4.191 |
| C-H | CCN(C)C(CCl)c1sc(F)c(C(=O)OC)c1[CH]S(C)(=O)=O + hydrogen atom, [H] | 4.062 |
| C-H | C[CH]N(C)C(CCl)c1sc(F)c(C(=O)OC)c1CS(C)(=O)=O + hydrogen atom, [H] | 4.033 |
| C-H | [CH2]N(CC)C(CCl)c1sc(F)c(C(=O)OC)c1CS(C)(=O)=O + hydrogen atom, [H] | 3.999 |
| C-O | CCN(C)C(CCl)c1sc(F)c(C([O])=O)c1CS(C)(=O)=O + methyl radical, [CH3] | 3.862 |
| C-H | CCN(C)[C](CCl)c1sc(F)c(C(=O)OC)c1CS(C)(=O)=O + hydrogen atom, [H] | 3.662 |
| C-Cl | [CH2]C(c1sc(F)c(C(=O)OC)c1CS(C)(=O)=O)N(C)CC + chlorine atom, [Cl] | 3.620 |
| C-C | methyl radical, [CH3] + [CH2]N(C)C(CCl)c1sc(F)c(C(=O)OC)c1CS(C)(=O)=O | 3.546 |
| C-N | ethyl radical, [CH2]C + C[N]C(CCl)c1sc(F)c(C(=O)OC)c1CS(C)(=O)=O | 3.442 |
| C-N | CC[N]C(CCl)c1sc(F)c(C(=O)OC)c1CS(C)(=O)=O + methyl radical, [CH3] | 3.394 |
| C-S | CCN(C)C(CCl)c1sc(F)c(C(=O)OC)c1C[S](=O)=O + methyl radical, [CH3] | 3.166 |
| C-C | CCN(C)[CH]c1sc(F)c(C(=O)OC)c1CS(C)(=O)=O + [CH2]Cl | 2.968 |
| C-N | CC[N]C + COC(=O)c1c(F)sc([CH]CCl)c1CS(C)(=O)=O | 2.795 |
| C-S | [CH2]c1c(C(CCl)N(C)CC)sc(F)c1C(=O)OC + C[S](=O)=O | 2.744 |

**CCN(C)C1CCCC1**

| bond | radicals formed | enthalpy of homolysis (eV) |
| --- | --- | --- |
| C-H | [CH2]CN(C)C1CCCC1 + hydrogen atom, [H] | 4.374 |
| C-H | CCN(C)C1[CH]CCC1 + hydrogen atom, [H] | 4.221 |
| C-H | CCN(C)C1C[CH]CC1 + hydrogen atom, [H] | 4.158 |
| C-H | [CH2]N(CC)C1CCCC1 + hydrogen atom, [H] | 4.002 |
| C-H | C[CH]N(C)C1CCCC1 + hydrogen atom, [H] | 3.990 |
| C-H | CCN(C)[C]1CCCC1 + hydrogen atom, [H] | 3.864 |
| C-C | methyl radical, [CH3] + [CH2]N(C)C1CCCC1 | 3.506 |
| C-N | ethyl radical, [CH2]C + C[N]C1CCCC1 | 3.341 |
| C-N | CC[N]C1CCCC1 + methyl radical, [CH3] | 3.295 |
| C-N | CC[N]C + [CH]1CCCC1 | 3.239 |

**CCN(C)c1cc(S(N)(=O)=O)nc(C(F)(F)CC(CCO)=NO)n1**

| bond | radicals formed | enthalpy of homolysis (eV) |
| --- | --- | --- |
| C-H | CCN(C)c1[c]c(S(N)(=O)=O)nc(C(F)(F)CC(CCO)=NO)n1 + hydrogen atom, [H] | 4.976 |
| N-H | CCN(C)c1cc(S([NH])(=O)=O)nc(C(F)(F)CC(CCO)=NO)n1 + hydrogen atom, [H] | 4.800 |
| O-H | CCN(C)c1cc(S(N)(=O)=O)nc(C(F)(F)CC(CC[O])=NO)n1 + hydrogen atom, [H] | 4.744 |
| C-F | CCN(C)c1cc(S(N)(=O)=O)nc([C](F)CC(CCO)=NO)n1 + fluorine atom, [F] | 4.731 |
| C-C | CCN(C)c1cc(S(N)(=O)=O)n[c]n1 + OCCC(C[C](F)F)=NO | 4.656 |
| C-C | CCN(C)c1cc(S(N)(=O)=O)nc(C(F)(F)C[C]=NO)n1 + [CH2]CO | 4.522 |
| C-C | [CH2]C(F)(F)c1nc(N(C)CC)cc(S(N)(=O)=O)n1 + OCC[C]=NO | 4.477 |
| C-H | [CH2]CN(C)c1cc(S(N)(=O)=O)nc(C(F)(F)CC(CCO)=NO)n1 + hydrogen atom, [H] | 4.472 |
| C-N | CC[N]C + NS(=O)(=O)c1c[c]nc(C(F)(F)CC(CCO)=NO)n1 | 4.471 |
| C-O | [CH2]CC(CC(F)(F)c1nc(N(C)CC)cc(S(N)(=O)=O)n1)=NO + hydroxyl radical, [OH] | 4.368 |
| C-H | CCN(C)c1cc(S(N)(=O)=O)nc(C(F)(F)CC(C[CH]O)=NO)n1 + hydrogen atom, [H] | 4.204 |
| C-H | [CH2]N(CC)c1cc(S(N)(=O)=O)nc(C(F)(F)CC(CCO)=NO)n1 + hydrogen atom, [H] | 4.135 |
| C-H | CCN(C)c1cc(S(N)(=O)=O)nc(C(F)(F)[CH]C(CCO)=NO)n1 + hydrogen atom, [H] | 4.049 |
| C-H | C[CH]N(C)c1cc(S(N)(=O)=O)nc(C(F)(F)CC(CCO)=NO)n1 + hydrogen atom, [H] | 4.019 |
| C-H | CCN(C)c1cc(S(N)(=O)=O)nc(C(F)(F)CC([CH]CO)=NO)n1 + hydrogen atom, [H] | 3.860 |
| O-H | CCN(C)c1cc(S(N)(=O)=O)nc(C(F)(F)CC(CCO)=N[O])n1 + hydrogen atom, [H] | 3.765 |
| C-N | CC[N]c1cc(S(N)(=O)=O)nc(C(F)(F)CC(CCO)=NO)n1 + methyl radical, [CH3] | 3.757 |
| C-S | CCN(C)c1c[c]nc(C(F)(F)CC(CCO)=NO)n1 + N[S](=O)=O | 3.660 |
| N-S | CCN(C)c1cc([S](=O)=O)nc(C(F)(F)CC(CCO)=NO)n1 + amino radical, [NH2] | 3.625 |
| C-N | ethyl radical, [CH2]C + C[N]c1cc(S(N)(=O)=O)nc(C(F)(F)CC(CCO)=NO)n1 | 3.599 |
| C-C | CCN(C)c1cc(S(N)(=O)=O)nc([C](F)F)n1 + [CH2]C(CCO)=NO | 3.579 |
| C-C | methyl radical, [CH3] + [CH2]N(C)c1cc(S(N)(=O)=O)nc(C(F)(F)CC(CCO)=NO)n1 | 3.540 |
| C-C | [CH2]C(CC(F)(F)c1nc(N(C)CC)cc(S(N)(=O)=O)n1)=NO + [CH2]O | 3.464 |
| N-O | CCN(C)c1cc(S(N)(=O)=O)nc(C(F)(F)CC(=[N])CCO)n1 + hydroxyl radical, [OH] | 2.769 |